Geometry, calculated (gas phase, Å, at the energy minimum):

29
C9H14F3NOS
H -0.070 -2.760 -2.235
H 3.317 -0.573 0.022
C -0.549 -0.103 -0.041
F -0.445 0.884 3.899
C -1.099 1.386 2.841
C -1.412 0.650 -2.299
H -1.611 -2.136 -1.622
C -0.645 1.045 -1.047
C 2.279 -0.748 0.298
H 1.677 -0.558 -1.654
H 2.276 -1.568 1.022
F -2.143 0.569 2.626
S -0.583 -0.673 -3.208
C 1.691 0.501 0.958
H -1.567 -0.378 0.254
C 0.132 -1.365 -0.615
O -0.318 1.522 1.770
H 0.095 -0.501 1.965
H -2.425 0.324 -2.050
H 0.048 -2.153 0.144
F -1.569 2.575 3.175
H -1.143 1.889 -0.567
C -0.579 -1.874 -1.860
H 2.197 0.712 1.901
H 0.348 1.386 -1.342
H -1.491 1.489 -2.988
C 0.215 0.288 1.219
N 1.552 -1.199 -0.879
H 1.823 1.371 0.313
SMILES: FC(F)(F)O[C@@H]1CCN[C@@H]2CSCC[C@@H]21

20
C5H9F3N2O
H 0.281 -2.669 0.235
C -0.332 1.102 -2.211
H -0.058 1.923 1.491
C -0.886 0.046 1.751
H -0.938 -1.559 -0.368
H -1.128 0.277 2.785
F 0.886 1.528 -2.578
C 0.615 0.757 -0.005
N -0.490 -1.336 1.643
H 1.419 1.447 -0.244
H 1.938 -0.840 0.369
O -0.518 1.127 -0.895
F -1.232 1.883 -2.791
H 1.270 -0.873 -1.259
C 1.028 -0.691 -0.214
F -0.476 -0.125 -2.739
N 0.189 0.957 1.330
H -1.785 0.182 1.142
C -0.063 -1.637 0.279
H 0.281 -1.501 2.279
SMILES: FC(F)(F)O[C@@H]1CCNCN1

32
C10H16F3NO2
H -0.099 -1.449 1.568
C -1.565 -0.108 -0.333
H -2.969 0.724 -1.734
F -2.146 -1.090 2.871
O -0.582 0.409 2.358
F -1.803 0.632 4.120
H 0.592 1.185 -3.628
H 1.887 -0.658 2.774
H 1.897 0.833 1.823
C 0.404 1.064 -2.563
H -2.141 0.450 0.405
C -0.092 0.054 0.033
H -1.853 -1.157 -0.220
C 1.673 -0.234 1.793
H -1.490 1.940 -3.144
O 2.215 -0.401 -0.559
H 2.376 -1.988 0.747
H 0.179 1.113 -0.013
H 0.715 -1.775 -0.789
H 1.360 -0.733 -2.839
C -1.210 -0.247 3.332
F -0.380 -0.989 4.082
H 3.582 -0.702 0.892
H 1.124 1.701 -2.040
C 0.856 -0.690 -0.907
H -1.027 2.320 -1.506
C -1.044 1.516 -2.244
C 2.526 -0.901 0.727
C -1.934 0.382 -1.743
N 0.618 -0.352 -2.270
H -1.874 -0.443 -2.448
C 0.206 -0.405 1.453
SMILES: FC(F)(F)O[C@@H]1CCO[C@@H]2NCCCC[C@@H]12

32
C10H16F3NO2
F 3.929 0.116 1.109
H 1.828 -1.025 1.135
H -0.696 2.931 -1.593
C -0.824 2.282 -0.726
H -3.752 0.935 0.592
H 1.719 -2.739 -0.614
C -2.324 2.147 -0.435
C 1.444 -0.747 0.150
H 0.747 1.072 0.995
H 0.100 -2.852 1.238
H -2.730 0.029 -0.499
H 0.614 -1.735 -1.563
N -1.886 0.492 1.384
C 0.933 -1.986 -0.552
O -1.254 -1.542 0.401
C -0.244 -2.521 0.249
H 0.816 1.171 -1.547
H -0.395 -0.722 2.074
O 2.527 -0.143 -0.600
C -2.728 0.840 0.231
H -0.693 0.283 -1.567
C -0.790 -0.385 1.107
C -0.084 0.965 -0.970
H -2.639 2.985 0.188
F 4.628 0.206 -0.927
H -0.707 -3.368 -0.249
H -2.887 2.219 -1.369
H -0.339 2.791 0.108
C 0.347 0.296 0.339
F 4.047 -1.680 -0.057
C 3.751 -0.373 -0.127
H -2.459 0.060 2.094
SMILES: FC(F)(F)O[C@@H]1CCO[C@@H]2NCCCC[C@H]12

20
C6H9F3O2
H 1.219 1.614 -0.507
C 0.686 -1.947 -1.481
H 1.909 -0.335 0.861
C -1.479 0.062 0.391
H -2.216 -0.450 -0.227
F 0.985 -1.876 -2.766
H -0.237 -1.672 0.726
F 1.797 -2.288 -0.811
C 0.937 1.569 0.550
O 0.186 -0.775 -1.095
H -2.244 2.061 0.096
O -0.334 2.168 0.731
F -0.176 -2.960 -1.310
H -1.046 1.555 -1.106
C -1.318 1.509 -0.046
C 0.935 0.125 1.027
H 1.643 2.165 1.122
H 0.725 0.103 2.098
C -0.150 -0.667 0.318
H -1.823 0.040 1.426
SMILES: FC(F)(F)OC1CCOCC1

41
C14H17F3N4O2S
N -1.296 -1.290 -2.334
H 2.598 -0.499 -4.299
C -1.211 -1.902 4.883
H 2.874 1.086 -2.011
H 0.890 2.693 -1.459
F -0.109 2.156 4.126
N -1.671 -0.874 -0.079
H -1.608 0.192 5.234
C 2.577 1.968 -2.580
S 3.170 1.835 -4.279
H 0.505 1.497 -5.259
H 0.204 -2.413 2.756
C 0.257 0.971 -2.459
H 2.683 0.247 -5.890
F 1.783 1.476 3.343
H -0.132 -1.783 5.023
H 0.751 2.915 -3.209
C 0.772 0.494 -4.921
O -1.460 -2.891 3.898
H -1.805 0.774 2.783
H -1.077 -3.364 1.974
H -1.643 -2.277 5.807
N -0.313 0.619 -1.302
C 0.110 0.184 -3.609
C -0.695 -0.941 -3.473
O 0.109 0.122 3.253
C 0.474 1.403 3.177
C 1.076 2.228 -2.425
H -0.873 -1.587 -4.325
C -1.311 -0.131 3.135
C -1.034 -0.494 -1.311
F 0.164 1.968 2.009
H 0.389 -0.209 -5.664
C 2.298 0.375 -4.879
C -1.835 -0.572 4.491
N -0.864 -0.902 0.864
C -1.505 -1.257 2.125
C -0.879 -2.543 2.659
H -2.919 -0.682 4.431
H -2.577 -1.406 1.978
H 3.133 2.815 -2.182
SMILES: FC(F)(F)O[C@@H]1CCOC[C@@H]1/N=N/c1ncc2c(n1)CCSCC2